Computed heats of reaction (gas phase, 298.15 K, ±2 kJ/mol)

reaction	heat of reaction (kJ/mol)	Gibbs energy of reaction (kJ/mol)
CC#CCC=N + hydrogen, [H][H] → CC#CCCN	-96	-61
CC#CCC=N + chlorine, ClCl → N=CCC#CCCl + hydrogen chloride, Cl	-98	-95
CC#CCC=N + hydrogen, [H][H] → CC=CCC=N	-160	-121
CC#CCC=N + methane, C → propyne, C#CC + CCC=N	26	26
CN(C)C=CCN + chlorine, ClCl → CN(C=CCN)CCl + hydrogen chloride, Cl	-141	-139
CN(C)C=CCN + hydrogen bromide, Br → CN(C)C(Br)CCN	-83	-38
CN(C)C=CCN + water, O → CN(C)C(O)CCN	-51	0
CN(C)C=CCN + methane, C → CC=CN(C)C + methylamine, CN	20	13
CCC(=N)OCC1CO1 + water, O → CCC(=N)OCC(O)CO	-106	-56
CCC(=N)OCC1CO1 + methane, C → propane, CCC + N=COCC1CO1	34	27
CCC(=N)OCC1CO1 + chlorine, ClCl → CCC(=N)OCC1(Cl)CO1 + hydrogen chloride, Cl	-131	-127
CCC(=N)OCC1CO1 + chlorine, ClCl → CCC(=N)OCC1OC1Cl + hydrogen chloride, Cl	-129	-126
C#Cc1ccc(N)[nH]1 + nitric acid, O[N+](=O)[O-] → C#Cc1cc([N+](=O)[O-])c(N)[nH]1 + water, O	-147	-138
C#Cc1ccc(N)[nH]1 + hydrogen, [H][H] → C=Cc1ccc(N)[nH]1	-176	-138
C#Cc1ccc(N)[nH]1 + chlorine, ClCl → C#Cc1cc(Cl)c(N)[nH]1 + hydrogen chloride, Cl	-117	-115
C#Cc1ccc(N)[nH]1 + methane, C → acetylene, C#C + Cc1ccc(N)[nH]1	37	35